# Geometry (computed, gas phase, Å, at the energy minimum)

23
C8H11NO3
H 1.47 -2.58 2.66
H -0.30 -0.12 -3.04
C -0.77 1.42 -1.53
C -0.83 0.81 -2.90
H -1.49 -0.35 0.35
C 0.09 0.80 -0.49
O 1.83 2.19 -1.24
C -2.04 0.79 -2.01
H 0.82 -1.43 3.83
C -0.45 -0.08 0.36
H -2.86 1.45 -2.25
H -2.33 -0.17 -1.60
H -0.74 2.50 -1.52
C 1.51 1.27 -0.51
C 0.56 -2.22 3.13
N 2.41 0.64 0.28
H 3.34 1.03 0.30
H 2.12 -0.03 0.97
O -1.51 -1.97 1.91
H -0.82 1.48 -3.75
O 0.29 -0.72 1.34
H 0.06 -3.03 3.65
C -0.37 -1.67 2.09
SMILES: CC(=O)O/C=C(\C(N)=O)C1CC1

22
C8H9F3O2
H -0.64 -0.05 3.73
H 3.30 -1.67 -3.09
H 1.14 -0.65 0.77
H -0.96 1.80 2.13
C -0.46 0.68 0.34
H -2.57 -0.73 1.40
C 0.58 -0.10 0.04
C -0.99 0.80 1.72
F -2.05 2.31 -0.21
H 2.56 -0.06 -3.31
F -1.90 0.62 -1.53
O 1.00 -0.24 -1.26
O 2.72 -1.54 -0.58
C -0.82 -0.32 2.71
C -2.18 -0.03 2.13
C 2.41 -1.07 -2.93
C -1.19 1.43 -0.74
C 2.11 -1.01 -1.47
H -2.92 0.44 2.76
F -0.37 2.13 -1.53
H -0.33 -1.23 2.38
H 1.57 -1.50 -3.46
SMILES: CC(=O)O/C=C(/C1CC1)C(F)(F)F